Conformers (calculated, gas phase, atoms numbered as in the SMILES, hydrogens last, machine-learned potential, ±0.4 kJ/mol):

**NC[C@H]1C[C@H]2CC[C@@](N)(CNc3cccnc3S)[C@H](/C=N/O)[C@@H]12**

conformer: shape, ΔE (kJ/mol)
- 1: H24-N1-C2-C3 -63°; N1-C2-C3-C4 68°; C7-C8-N9-H36 163°; C7-C8-C10-N11 -164°; C8-C10-N11-C12 111°, 0.0
- 2: H24-N1-C2-C3 -177°; N1-C2-C3-C4 -172°; C7-C8-N9-H36 -49°; C7-C8-C10-N11 -64°; C8-C10-N11-C12 -174°; hydrogen bond N9-H···N21 2.27 Å, 0.8
- 3: H24-N1-C2-C3 73°; N1-C2-C3-C4 -37°; C7-C8-N9-H36 -35°; C7-C8-C10-N11 -162°; C8-C10-N11-C12 -174°, 3.5
- 4: H24-N1-C2-C3 59°; N1-C2-C3-C4 65°; C7-C8-N9-H36 41°; C7-C8-C10-N11 -177°; C8-C10-N11-C12 172°; hydrogen bond N11-H···N21 2.14 Å, 3.7
- 5: H24-N1-C2-C3 -178°; N1-C2-C3-C4 60°; C7-C8-N9-H36 -52°; C7-C8-C10-N11 -66°; C8-C10-N11-C12 -175°, 4.8

**NC[C@H]1C[C@@H]2CC[C@](N)(CNc3cccnc3S)[C@H](/C=N/O)[C@@H]12**

- 1: H24-N1-C2-C3 -58°; N1-C2-C3-C4 74°; C7-C8-N9-H36 166°; C7-C8-C10-N11 63°; C8-C10-N11-C12 -88°; C4 on C5 equatorial; N9 on C8 equatorial; C10 on C8 axial; C20 on C19 equatorial; C3 on C23 equatorial, 0.0
- 2: H24-N1-C2-C3 -67°; N1-C2-C3-C4 -171°; C7-C8-N9-H36 48°; C7-C8-C10-N11 63°; C8-C10-N11-C12 174°; C4 on C5 equatorial; N9 on C8 equatorial; C10 on C8 axial; C20 on C19 equatorial; C3 on C23 equatorial; hydrogen bond N11-H···N9 2.21 Å, 0.2
- 3: H24-N1-C2-C3 66°; N1-C2-C3-C4 -180°; C7-C8-N9-H36 65°; C7-C8-C10-N11 -65°; C8-C10-N11-C12 -175°; C4 on C5 equatorial; N9 on C8 equatorial; C10 on C8 axial; C20 on C19 equatorial; C3 on C23 equatorial, 5.7
- 4: H24-N1-C2-C3 -178°; N1-C2-C3-C4 72°; C7-C8-N9-H36 -56°; C7-C8-C10-N11 -176°; C8-C10-N11-C12 -160°; C4 on C5 equatorial; N9 on C8 equatorial; C10 on C8 axial; C20 on C19 equatorial; C3 on C23 equatorial, 10.0
- 5: H24-N1-C2-C3 -63°; N1-C2-C3-C4 -45°; C7-C8-N9-H36 -45°; C7-C8-C10-N11 63°; C8-C10-N11-C12 -88°; C4 on C5 equatorial; N9 on C8 equatorial; C10 on C8 axial; C20 on C19 equatorial; C3 on C23 equatorial, 12.2

**COC(=O)c1occc1Cl**

- 1: C1-O2-C3-O4 0°; O2-C3-C5-O6 -1°, 0.0
- 2: C1-O2-C3-O4 0°; O2-C3-C5-O6 180°, 0.1

**NC(=O)[C@]1(SC(F)F)C[C@](C#CC2CCCC2)(S(N)(=O)=O)CN1**

- 1: H24-N1-C2-O3 169°; N1-C2-C4-S5 23°; C2-C4-S5-C6 75°; C4-S5-C6-F7 -78°; C9-C10-S18-N19 -71°; hydrogen bond N19-H···O3 2.28 Å; hydrogen bond N23-H···O3 2.19 Å, 0.0
- 2: H24-N1-C2-O3 10°; N1-C2-C4-S5 38°; C2-C4-S5-C6 70°; C4-S5-C6-F7 -80°; C9-C10-S18-N19 61°, 1.2
- 3: H24-N1-C2-O3 -6°; N1-C2-C4-S5 -93°; C2-C4-S5-C6 -69°; C4-S5-C6-F7 -76°; C9-C10-S18-N19 -57°, 7.4
- 4: H24-N1-C2-O3 -164°; N1-C2-C4-S5 -60°; C2-C4-S5-C6 -61°; C4-S5-C6-F7 -56°; C9-C10-S18-N19 43°; hydrogen bond N19-H···O3 2.14 Å; hydrogen bond N23-H···O20 2.22 Å, 10.5
- 5: H24-N1-C2-O3 -164°; N1-C2-C4-S5 -95°; C2-C4-S5-C6 88°; C4-S5-C6-F7 -73°; C9-C10-S18-N19 -179°, 11.3

**NC(=O)[C@]1(SC(F)F)C[C@@](C#CC2CCCC2)(S(N)(=O)=O)CN1**

- 1: H24-N1-C2-O3 -176°; N1-C2-C4-S5 -94°; C2-C4-S5-C6 -69°; C4-S5-C6-F7 166°; C9-C10-S18-N19 -61°, 0.0
- 2: H24-N1-C2-O3 -7°; N1-C2-C4-S5 -93°; C2-C4-S5-C6 -67°; C4-S5-C6-F7 167°; C9-C10-S18-N19 179°, 2.5
- 3: H24-N1-C2-O3 4°; N1-C2-C4-S5 -99°; C2-C4-S5-C6 46°; C4-S5-C6-F7 67°; C9-C10-S18-N19 -63°, 3.9
- 4: H24-N1-C2-O3 0°; N1-C2-C4-S5 -155°; C2-C4-S5-C6 47°; C4-S5-C6-F7 167°; C9-C10-S18-N19 175°, 6.6
- 5: H24-N1-C2-O3 -2°; N1-C2-C4-S5 -101°; C2-C4-S5-C6 59°; C4-S5-C6-F7 156°; C9-C10-S18-N19 -62°, 6.8

**C[Si](C)(C)[C@H]1CN(CCO)[C@H](Br)[C@]1(Br)[Si](C)(C)CC#N**

- 1: C1-Si2-C5-C6 157°; C6-N7-C8-C9 147°; N7-C8-C9-O10 -58°; C8-C9-O10-H37 53°; C11-C13-Si15-C16 37°, 0.0
- 2: C1-Si2-C5-C6 61°; C6-N7-C8-C9 73°; N7-C8-C9-O10 58°; C8-C9-O10-H37 -46°; C11-C13-Si15-C16 150°, 3.6
- 3: C1-Si2-C5-C6 68°; C6-N7-C8-C9 70°; N7-C8-C9-O10 58°; C8-C9-O10-H37 -41°; C11-C13-Si15-C16 140°, 4.0
- 4: C1-Si2-C5-C6 -179°; C6-N7-C8-C9 71°; N7-C8-C9-O10 58°; C8-C9-O10-H37 -43°; C11-C13-Si15-C16 -96°, 7.2
- 5: C1-Si2-C5-C6 -178°; C6-N7-C8-C9 66°; N7-C8-C9-O10 -70°; C8-C9-O10-H37 -71°; C11-C13-Si15-C16 -96°, 9.7